# Proton affinities (calculated, isolated molecules, 298.15 K, from a machine-learned potential, ±0.02 eV)

## COC(O)(Cc1ccco1)C1CO1

| ion formed | atom | proton affinity (eV) |
| --- | --- | --- |
| C[OH+]C(O)(Cc1ccco1)C1CO1 | O | 8.860 |
| COC([OH2+])(Cc1ccco1)C1CO1 | O | 8.749 |
| COC(O)(Cc1ccco1)C1C[OH+]1 | O | 8.722 |

## C=C(C)C1C(=O)OCC1CC(C)=O

| ion formed | atom | proton affinity (eV) |
| --- | --- | --- |
| C=C(C)C1C(=[OH+])OCC1CC(C)=O | O | 9.085 |
| C=C(C)C1C(=O)OCC1CC(C)=[OH+] | O | 8.576 |

## O=P(O)(O)CCCCc1ccccc1

| ion formed | atom | proton affinity (eV) |
| --- | --- | --- |
| OP(O)(=[OH+])CCCCc1ccccc1 | O | 9.481 |
| O=P(O)([OH2+])CCCCc1ccccc1 | O | 8.117 |

## CN(C)CC(Br)CN

| ion formed | atom | proton affinity (eV) |
| --- | --- | --- |
| C[NH+](C)CC(Br)CN | N | 10.259 |

## C#CC1CC(=O)NC1=O

| ion formed | atom | proton affinity (eV) |
| --- | --- | --- |
| C#CC1CC(=O)NC1=[OH+] | O | 8.494 |
| C#CC1CC(=[OH+])NC1=O | O | 8.396 |

## CS(=O)(=O)CCCCN

| ion formed | atom | proton affinity (eV) |
| --- | --- | --- |
| CS(=O)(=O)CCCC[NH3+] | N | 10.185 |